## Geometry (computed, gas phase, Å, at the energy minimum)

18
C6H9FO2
O -2.09 -0.70 0.13
H 0.69 0.82 2.65
H -1.86 -0.34 -1.87
C 0.72 1.05 1.59
H 0.61 -1.01 0.96
C 1.17 -0.17 -1.51
H 2.01 0.47 -1.23
C -1.36 -0.33 1.21
F 1.56 -1.49 -1.29
H -0.97 -1.74 -1.25
C -0.06 0.15 -0.71
H -0.31 1.20 -0.89
C 0.07 -0.07 0.80
H 1.76 1.19 1.29
O -1.84 -0.24 2.30
H 0.19 1.99 1.43
C -1.27 -0.72 -1.04
H 0.99 -0.06 -2.58

Structure: C[C@H]1C(=O)OC[C@@H]1CF

31
C12H14ClO3P
C -0.68 -1.85 0.03
H 2.37 -3.06 1.90
O 1.21 0.08 -1.67
C 1.42 -2.55 1.74
H -1.45 -2.27 0.68
H -2.58 1.23 -1.72
H -3.91 0.75 0.32
C -0.01 2.12 -1.88
H 1.74 -2.26 -2.04
Cl -3.23 0.93 3.07
C -2.14 1.39 -0.74
H 1.56 -1.48 1.87
C -1.01 1.74 1.77
H 0.71 -2.92 2.48
C -0.27 2.02 0.63
C 1.34 1.46 -1.78
H -1.08 -1.79 -0.98
H 0.75 2.36 0.72
C 2.01 -0.58 -0.76
H 2.97 -2.46 -0.77
C -0.83 1.84 -0.64
P 0.77 -2.97 0.08
H -0.45 -0.84 0.38
H 0.16 3.18 -2.02
C -2.89 1.11 0.40
C 1.98 -2.05 -1.00
H -0.52 1.72 -2.75
C -2.31 1.29 1.64
O 2.40 2.01 -1.84
H -0.57 1.87 2.75
O 2.56 -0.02 0.15

Structure: CP(C)CC(=O)OC(=O)Cc1ccc(Cl)cc1

13
C5H6OS
H -0.08 -2.08 1.22
C -1.76 0.42 2.30
C 0.25 -0.70 -0.36
H 1.10 -0.82 1.58
H 1.07 2.10 -1.73
O 0.63 0.56 -0.51
C 0.77 1.06 -1.84
H -2.52 0.99 2.77
C 0.14 -1.02 1.11
H 1.52 0.49 -2.38
C -0.90 -0.23 1.77
H -0.18 0.99 -2.37
S -0.05 -1.76 -1.56

Structure: C#CCC(=S)OC

21
C8H10O3
O 0.83 -0.94 -2.13
C 0.04 -0.65 3.28
C -2.12 -0.33 0.48
O -2.23 0.29 -0.82
H 2.76 -0.36 -1.63
C 1.36 0.77 -0.46
H -2.57 0.33 1.22
H 0.63 -0.21 -2.71
C -0.09 0.76 0.00
H -2.66 -1.27 0.45
C -0.62 -0.49 0.71
H 2.02 0.93 0.40
H -0.26 1.62 0.66
H -0.28 -1.37 0.17
H 0.30 -0.71 4.31
C 1.78 -0.51 -1.17
O -0.93 1.50 -2.17
C -0.25 -0.59 2.12
C -1.08 0.91 -1.13
H 1.49 1.62 -1.13
H 1.87 -1.33 -0.46

Structure: C#C[C@H]1COC(=O)[C@@H]1CCO

25
C11H12FN
C -2.42 0.43 -1.24
H -2.52 1.51 -1.09
C 3.01 0.98 1.19
C 1.68 1.20 0.84
C 1.08 -0.98 1.65
H 0.34 -1.74 1.82
N -0.70 -2.56 -1.02
C -0.72 0.48 0.65
H 3.77 1.73 1.02
H 2.71 -2.15 2.45
C 3.34 -0.23 1.76
C -2.71 0.07 -2.69
H 1.40 2.15 0.40
H -3.14 -0.05 -0.58
C -0.82 -1.41 -0.93
F 4.62 -0.46 2.10
H -2.00 0.56 -3.36
C 2.40 -1.22 2.00
H -0.95 1.54 0.72
H -0.28 0.52 -1.46
H -1.41 -0.05 1.31
H -3.71 0.40 -2.97
H -2.65 -1.00 -2.85
C -1.01 0.04 -0.80
C 0.70 0.23 1.07

Structure: CC[C@H](C#N)Cc1ccc(F)cc1